Geometry and vibrations (computed, isolated molecules, Å, at the energy minimum)

CO[C@@H]1Cc2ncoc2C1, C7H9NO2:

19
CO[C@@H]1Cc2ncoc2C1 C7H9NO2
H 1.00 -2.84 -2.15
O 0.06 -1.26 -1.32
C 1.04 0.17 0.44
O -2.11 1.18 1.71
N -0.17 0.74 2.77
H -1.32 1.62 -1.21
C -0.03 0.56 1.40
H -1.92 -0.04 -1.06
C -1.41 1.10 2.88
H -1.95 1.34 3.78
H 0.76 0.63 -1.70
H 1.49 -0.79 0.67
H 1.84 0.91 0.39
C 0.24 0.08 -0.90
C -1.19 0.67 -0.68
H 1.54 -1.26 -2.77
C 1.23 -1.81 -1.88
C -1.19 0.82 0.79
H 2.06 -1.82 -1.16

Frequencies (harmonic, cm-1): 22, 127, 183, 199, 226, 294, 371, 400, 513, 629, 646, 670, 717, 791, 830, 831, 922, 943, 956, 1040, 1055, 1088, 1105, 1144, 1180, 1188, 1198, 1247, 1259, 1264, 1285, 1327, 1375, 1393, 1432, 1481, 1487, 1498, 1503, 1518, 1524, 1701, 3001, 3016, 3054, 3060, 3061, 3102, 3112, 3145, 3283
Zero-point energy: 97.8 kcal/mol
Entropy at 298.15 K (vibrations below 60 cm^-1 counted as 60): 380.7 J/(mol K)
Rotational constants (GHz): 3.663, 0.875, 0.767

FCCc1cccs1, C6H7FS:

15
FCCc1cccs1 C6H7FS
C 0.09 -1.43 -0.42
S -0.52 0.18 1.80
H -0.30 -1.58 -1.42
C 1.60 -1.47 -0.46
H 1.99 -0.69 -1.11
H 2.03 -1.35 0.54
C -0.40 -0.12 0.11
C -0.74 1.00 -0.61
H -1.41 3.06 -0.16
H -0.74 1.02 -1.69
H -1.24 2.44 2.39
F 2.02 -2.70 -0.95
C -1.02 1.80 1.55
C -1.10 2.10 0.22
H -0.27 -2.26 0.20

Frequencies (harmonic, cm-1): 35, 96, 109, 294, 310, 341, 508, 577, 622, 706, 715, 763, 800, 843, 871, 916, 1034, 1060, 1071, 1083, 1100, 1188, 1234, 1281, 1313, 1326, 1396, 1427, 1482, 1495, 1526, 1580, 3056, 3064, 3102, 3127, 3206, 3226, 3257
Zero-point energy: 73.1 kcal/mol
Entropy at 298.15 K (vibrations below 60 cm^-1 counted as 60): 370.0 J/(mol K)
Rotational constants (GHz): 4.370, 0.930, 0.818

CO/C(Cc1ccc(C#N)cc1)=N/O, C10H10N2O2:

24
CO/C(Cc1ccc(C#N)cc1)=N/O C10H10N2O2
N -2.11 -1.66 -0.42
C 2.13 2.03 -0.82
H 1.27 0.22 1.91
C -1.30 0.20 1.02
O -2.80 -0.60 -1.06
H -2.21 0.73 0.75
H -0.31 -3.50 -0.18
C 2.27 1.34 0.38
H -3.30 -1.07 -1.73
H -1.68 -3.84 0.89
H -1.19 0.19 2.10
C -0.67 -3.43 0.84
O -0.67 -2.07 1.28
H -0.01 -3.95 1.52
C 3.27 2.64 -1.43
C 1.16 0.76 0.98
C -0.10 0.86 0.38
N 4.20 3.13 -1.93
C -1.42 -1.22 0.56
H 0.77 2.68 -2.35
C -0.23 1.55 -0.82
H -1.20 1.62 -1.29
C 0.87 2.14 -1.42
H 3.24 1.26 0.84

Frequencies (harmonic, cm-1): 15, 40, 50, 104, 139, 162, 206, 234, 249, 279, 298, 354, 389, 407, 412, 450, 497, 549, 555, 602, 655, 662, 716, 767, 824, 850, 855, 883, 938, 977, 991, 1007, 1043, 1065, 1128, 1185, 1187, 1200, 1218, 1225, 1231, 1309, 1319, 1349, 1357, 1416, 1446, 1483, 1493, 1494, 1510, 1547, 1614, 1660, 1718, 2280, 3056, 3082, 3135, 3147, 3174, 3190, 3196, 3210, 3212, 3853
Zero-point energy: 117.0 kcal/mol
Entropy at 298.15 K (vibrations below 60 cm^-1 counted as 60): 478.4 J/(mol K)
Rotational constants (GHz): 1.460, 0.346, 0.312

COCCC(=N)CCO, C6H13NO2:

22
COCCC(=N)CCO C6H13NO2
C 0.71 -0.19 2.06
H 0.77 1.43 -0.17
C 0.02 -1.04 1.03
H 0.27 -0.38 3.04
H -0.48 1.57 1.68
H 0.34 -1.18 -2.41
O 1.28 1.71 0.60
N -1.14 -1.55 1.18
H 0.93 -2.37 -0.36
C -0.13 -0.89 -1.46
C 0.73 -1.30 -0.28
H -0.86 0.73 -3.40
H -1.52 -1.32 2.10
H -1.11 -1.36 -1.39
H 1.01 1.87 2.58
H -2.18 0.58 -2.22
O -0.27 0.52 -1.42
C 0.58 1.31 1.75
H -1.22 2.08 -2.30
H 1.68 -0.77 -0.32
C -1.18 1.00 -2.39
H 1.77 -0.44 2.10

Frequencies (harmonic, cm-1): 54, 64, 92, 122, 182, 213, 223, 252, 321, 341, 436, 489, 554, 630, 697, 783, 837, 886, 913, 918, 1018, 1040, 1061, 1099, 1108, 1118, 1165, 1189, 1206, 1212, 1249, 1266, 1287, 1332, 1358, 1405, 1419, 1434, 1455, 1479, 1482, 1483, 1500, 1510, 1512, 1528, 1692, 3006, 3011, 3013, 3035, 3058, 3066, 3072, 3090, 3096, 3118, 3145, 3441, 3697
Zero-point energy: 122.2 kcal/mol
Entropy at 298.15 K (vibrations below 60 cm^-1 counted as 60): 419.5 J/(mol K)
Rotational constants (GHz): 1.952, 1.280, 0.946

CN(C)CS(=O)(=O)NCN, C4H13N3O2S:

23
CN(C)CS(=O)(=O)NCN C4H13N3O2S
H 0.59 1.84 -0.17
H -2.73 -0.99 -1.42
H -1.11 -1.45 -2.95
H -1.62 0.66 2.28
H 1.18 -0.14 2.75
H 0.07 0.69 -2.67
N 0.32 -0.17 -2.21
O 2.51 0.85 -1.82
H -0.30 1.84 2.41
O 1.92 -1.32 -0.74
H -1.67 -0.37 -0.32
C -0.86 1.20 1.71
C 0.59 -0.68 2.00
H -0.34 -1.94 -1.44
H -0.20 -1.23 2.50
C -0.77 -1.10 -1.98
N -1.89 -0.45 -1.31
C 0.99 0.92 0.25
S 1.57 -0.01 -1.18
H 1.23 -1.39 1.48
N -0.01 0.24 1.03
H -1.36 1.83 0.98
H 1.91 1.17 0.81

Frequencies (harmonic, cm-1): 61, 78, 94, 136, 176, 234, 249, 256, 276, 321, 331, 355, 408, 416, 454, 461, 521, 567, 602, 774, 845, 880, 905, 940, 1013, 1066, 1068, 1079, 1127, 1148, 1160, 1195, 1202, 1239, 1303, 1312, 1344, 1353, 1397, 1434, 1447, 1453, 1472, 1481, 1499, 1504, 1516, 1520, 1524, 1643, 2965, 2970, 2988, 3058, 3082, 3096, 3108, 3109, 3127, 3164, 3478, 3585, 3588
Zero-point energy: 123.2 kcal/mol
Entropy at 298.15 K (vibrations below 60 cm^-1 counted as 60): 441.8 J/(mol K)
Rotational constants (GHz): 1.379, 1.038, 0.771